## Acidities of N#Cc1ccc(C(O)C(=O)CO)cc1 (computed, gas phase, 298.15 K, from a machine-learned potential, ±0.6 kcal/mol)

ion formed: atom; deprotonation enthalpy (kcal/mol)
- N#Cc1ccc([C-](O)C(=O)CO)cc1: C; 326.6
- N#Cc1ccc(C([O-])C(=O)CO)cc1: O; 338.4
- N#Cc1ccc(C(O)C(=O)[CH-]O)cc1: C; 340.3
- N#Cc1ccc(C(O)C(=O)C[O-])cc1: O; 346.9